Enthalpies of isomers of C4H3ClN6O, calculated (gas phase, 298.15 K, machine-learned potential, ±2 kJ/mol):

isomer: ΔH relative to the lowest isomer listed (kJ/mol)
- N#Cn1nc(Cl)nc1N(N)C=O: 0.0
- Clc1nnn(Cc2nnco2)n1: 30.5